## Calculated conformers (gas phase, atoms numbered as in the SMILES, hydrogens last, from a machine-learned potential, ±0.4 kJ/mol)

### N#C/C=C/C=N\c1ccc([N+](=O)[O-])cc1

| conformer | shape | ΔE (kJ/mol) |
| --- | --- | --- |
| 1 | C3-C4-C5-N6 180°; C5-N6-C7-C8 -92°; C9-C10-N11-O12 0° | 0.00 |
| 2 | C3-C4-C5-N6 -26°; C5-N6-C7-C8 111°; C9-C10-N11-O12 1° | 14.38 |

### N#C/C=C\C=N\c1ccc([N+](=O)[O-])cc1

| conformer | shape | ΔE (kJ/mol) |
| --- | --- | --- |
| 1 | C3-C4-C5-N6 180°; C5-N6-C7-C8 92°; C9-C10-N11-O12 0° | 0.00 |
| 2 | C3-C4-C5-N6 13°; C5-N6-C7-C8 139°; C9-C10-N11-O12 177° | 11.05 |

### O=C(O)[C@H](Nc1ccccc1)c1cccs1

| conformer | shape | ΔE (kJ/mol) |
| --- | --- | --- |
| 1 | O1-C2-O3-H17 2°; O1-C2-C4-N5 23°; C2-C4-N5-C6 -175°; C4-N5-C6-C7 -21°; C2-C4-C12-C13 -95° | 0.00 |
| 2 | O1-C2-O3-H17 175°; O1-C2-C4-N5 -158°; C2-C4-N5-C6 84°; C4-N5-C6-C7 -25°; C2-C4-C12-C13 -108° | 3.78 |
| 3 | O1-C2-O3-H17 1°; O1-C2-C4-N5 38°; C2-C4-N5-C6 57°; C4-N5-C6-C7 -161°; C2-C4-C12-C13 -125° | 5.69 |
| 4 | O1-C2-O3-H17 0°; O1-C2-C4-N5 -145°; C2-C4-N5-C6 176°; C4-N5-C6-C7 -18°; C2-C4-C12-C13 105° | 7.97 |
| 5 | O1-C2-O3-H17 0°; O1-C2-C4-N5 -143°; C2-C4-N5-C6 77°; C4-N5-C6-C7 -17°; C2-C4-C12-C13 69° | 10.05 |

### CS(=O)(=O)C1=CCC[C@H]1c1cccs1

| conformer | shape | ΔE (kJ/mol) |
| --- | --- | --- |
| 1 | C1-S2-C5-C6 -107°; C8-C9-C10-C11 -123° | 0.00 |
| 2 | C1-S2-C5-C6 -102°; C8-C9-C10-C11 -131° | 0.02 |
| 3 | C1-S2-C5-C6 -112°; C8-C9-C10-C11 67° | 4.34 |
| 4 | C1-S2-C5-C6 112°; C8-C9-C10-C11 -109° | 12.19 |